# Vibrations, calculated (isolated molecules, harmonic)

## CC(=O)N[C@@H]1COC[C@H](N(C)[C@@H]2CCC[C@H]2OC(F)(F)F)C1, C14H23F3N2O3

Vibrational wavenumbers, cm⁻¹: 20, 23, 32, 36, 41, 46, 71, 77, 91, 102, 135, 151, 160, 203, 219, 220, 236, 272, 310, 331, 335, 358, 367, 382, 419, 437, 455, 468, 486, 492, 513, 554, 579, 631, 632, 634, 654, 671, 688, 779, 807, 856, 861, 876, 897, 914, 917, 931, 942, 964, 973, 983, 1001, 1008, 1029, 1045, 1059, 1075, 1092, 1103, 1123, 1140, 1147, 1148, 1172, 1176, 1183, 1189, 1198, 1214, 1229, 1247, 1261, 1266, 1273, 1294, 1306, 1309, 1320, 1325, 1328, 1340, 1349, 1349, 1362, 1365, 1376, 1385, 1392, 1406, 1419, 1420, 1428, 1470, 1479, 1481, 1494, 1496, 1500, 1505, 1508, 1514, 1519, 1520, 1543, 1748, 2968, 2971, 2985, 2995, 3013, 3057, 3064, 3065, 3070, 3075, 3084, 3085, 3101, 3113, 3116, 3126, 3130, 3133, 3138, 3140, 3147, 3155, 3649
Zero-point energy: 237.7 kcal/mol
Entropy at 298.15 K (vibrations below 60 cm^-1 counted as 60): 657.3 J/(mol K)
Rotational constants (GHz): 0.591, 0.106, 0.101

## C=CC(=C=O)CCC(C)=O, C8H10O2

Vibrational wavenumbers, cm⁻¹: 48, 52, 78, 116, 145, 156, 179, 227, 318, 358, 454, 472, 477, 531, 602, 663, 681, 713, 766, 865, 873, 933, 971, 1007, 1020, 1050, 1079, 1184, 1208, 1246, 1291, 1321, 1353, 1376, 1394, 1409, 1456, 1465, 1474, 1486, 1491, 1662, 1772, 2175, 3027, 3044, 3059, 3076, 3114, 3117, 3157, 3165, 3166, 3250
Zero-point energy: 101.2 kcal/mol
Entropy at 298.15 K (vibrations below 60 cm^-1 counted as 60): 436.7 J/(mol K)
Rotational constants (GHz): 1.653, 1.014, 0.730